Proton affinities (computed, isolated molecules, 298.15 K, from a machine-learned potential, ±1.7 kJ/mol)

N=C=NCCCl

| ion formed | atom | proton affinity (kJ/mol) |
| --- | --- | --- |
| [NH2+]=C=NCCCl | N | 866 |
| N=C=[NH+]CCCl | N | 846 |

N=C=NCCF

| ion formed | atom | proton affinity (kJ/mol) |
| --- | --- | --- |
| [NH2+]=C=NCCF | N | 864 |
| N=C=[NH+]CCF | N | 846 |

N=C=NCCN

| ion formed | atom | proton affinity (kJ/mol) |
| --- | --- | --- |
| N=C=NCC[NH3+] | N | 926 |
| NCCN=C=[NH2+] | N | 899 |
| N=C=[NH+]CCN | N | 891 |

N=C=NCCl

| ion formed | atom | proton affinity (kJ/mol) |
| --- | --- | --- |
| [NH2+]=C=NCCl | N | 832 |
| N=C=[NH+]CCl | N | 814 |

N=C=NCF

| ion formed | atom | proton affinity (kJ/mol) |
| --- | --- | --- |
| [NH2+]=C=NCF | N | 828 |
| N=C=[NH+]CF | N | 807 |

N=C=NCN

| ion formed | atom | proton affinity (kJ/mol) |
| --- | --- | --- |
| N=C=NC[NH3+] | N | 889 |
| N=C=[NH+]CN | N | 869 |